Distorted molecules, computed positions (Å) and forces (eV/Å, ±0.009). Atoms in the order of the SMILES, hydrogens last

CC(=O)/C=C(\C)C(F)F:

Energy above the relaxed shape: 0.645 eV

atom x y z Fx Fy Fz
C1 0.386 0.368 2.813 0.067 0.228 0.164
C2 0.564 0.673 1.349 -0.287 -1.309 0.266
O3 1.085 1.704 0.970 -0.352 -0.591 -0.276
C4 0.046 -0.490 0.471 1.887 9.050 -5.434
C5 -0.155 -0.221 -0.895 0.020 -1.702 2.555
C6 0.036 1.012 -1.716 0.117 0.038 0.348
C7 -0.667 -1.420 -1.638 -0.021 0.119 -0.156
F8 -1.888 -1.153 -2.175 -0.076 -0.029 -0.054
F9 0.159 -1.709 -2.679 0.014 -0.047 -0.058
H10 -0.662 0.162 3.030 -0.013 0.004 -0.001
H11 0.951 -0.530 3.071 -0.005 0.020 -0.028
H12 0.735 1.204 3.410 -0.011 -0.017 0.061
H13 -0.145 -1.337 0.867 -1.306 -5.694 2.614
H14 0.114 1.894 -1.092 0.001 0.017 -0.025
H15 -0.785 1.114 -2.423 -0.018 -0.058 0.025
H16 0.958 0.926 -2.294 -0.017 -0.024 0.032
H17 -0.758 -2.309 -1.017 -0.002 -0.006 -0.032

Bond to hydrogen, length, relaxed length, force on H away from its neighbour:
C1–H10 1.090 1.090 0.012
C1–H11 1.092 1.092 -0.026
C1–H12 1.085 1.085 0.017
C4–H13 0.954 1.084 6.400
C6–H14 1.083 1.083 0.000
C6–H15 1.088 1.088 -0.008
C6–H16 1.092 1.092 -0.029
C7–H17 1.088 1.088 -0.013

COCC[C@@H](N=O)C(F)F:

Energy above the relaxed shape: 8.034 eV

atom x y z Fx Fy Fz
C1 2.406 1.723 -0.481 4.801 -10.203 5.422
O2 1.393 0.773 -0.645 -0.969 0.698 -0.700
C3 0.249 1.272 -0.078 -3.346 -0.941 2.750
C4 -1.037 0.336 -0.340 3.282 -1.506 -0.885
C5 -0.806 -1.404 0.120 21.769 22.130 9.934
N6 -0.740 -0.946 1.797 -5.141 1.956 -2.964
O7 0.130 -1.465 2.261 4.988 -2.679 3.255
C8 -1.746 -1.960 -0.164 -18.995 -20.211 -6.941
F9 -3.023 -1.621 -0.022 -0.106 1.239 0.167
F10 -1.505 -2.307 -1.521 -1.280 -0.197 -1.658
H11 2.382 2.602 -0.847 -0.860 6.079 -2.827
H12 2.688 1.667 0.697 -0.795 1.037 -2.362
H13 3.297 1.031 -0.844 -1.201 2.257 0.135
H14 -0.017 2.286 -0.437 0.194 -0.398 0.053
H15 0.318 1.334 1.101 0.326 0.148 -1.955
H16 -1.071 0.203 -1.420 -0.656 0.351 -0.022
H17 -1.907 0.731 0.133 -0.578 0.116 0.155
H18 0.278 -1.415 0.110 -0.486 -1.609 -1.161
H19 -1.632 -3.092 0.280 -0.947 1.732 -0.393

Bond to hydrogen, length, relaxed length, force on H away from its neighbour:
C1–H11 0.952 1.093 6.718
C1–H12 1.213 1.093 -2.527
C1–H13 1.185 1.087 -2.262
C3–H14 1.108 1.096 -0.428
C3–H15 1.183 1.098 -1.922
C4–H16 1.089 1.089 -0.001
C4–H17 1.066 1.090 0.583
C5–H18 1.084 1.089 -0.459
C8–H19 1.221 1.090 -1.837

C#C[C@@H]1C=C(c2ccc(F)cc2)C1:

Energy above the relaxed shape: 3.300 eV

atom x y z Fx Fy Fz
C1 2.839 3.540 1.015 2.055 5.184 3.765
C2 2.468 2.695 0.265 0.838 1.099 2.006
C3 2.074 1.608 -0.442 0.272 -1.466 -4.938
C4 0.654 1.648 -0.931 -0.969 -4.737 2.931
C5 0.479 0.378 -0.330 -4.841 0.297 -1.727
C6 -0.660 -0.661 -0.123 1.620 3.017 -1.157
C7 -1.948 -0.274 -0.610 -1.342 -2.996 0.140
C8 -3.042 -1.272 -0.519 6.311 1.829 1.856
C9 -2.773 -2.410 0.216 -0.299 -0.536 -1.142
F10 -3.773 -3.378 0.264 1.183 1.052 0.393
C11 -1.516 -2.721 0.697 1.835 3.470 -1.541
C12 -0.313 -1.860 0.516 -8.081 0.097 -1.492
C13 1.788 0.151 0.141 3.269 2.494 3.105
H14 3.230 4.491 1.726 -1.435 -3.451 -2.590
H15 2.675 1.654 -1.416 -0.053 -0.750 1.225
H16 -0.068 2.333 -1.266 -0.325 1.000 -0.658
H17 -2.141 0.680 -1.153 0.419 -0.910 0.702
H18 -3.943 -0.956 -0.740 -4.468 0.990 -1.480
H19 -1.483 -3.637 1.084 0.675 -3.516 1.829
H20 0.574 -2.065 0.924 3.195 -0.826 1.253
H21 1.910 0.239 1.350 -0.107 -0.757 -2.899
H22 2.389 -0.577 -0.380 0.250 -0.585 0.419

Bond to hydrogen, length, relaxed length, force on H away from its neighbour:
C1–H14 1.250 1.061 -4.547
C3–H15 1.145 1.090 -1.100
C4–H16 1.050 1.080 1.086
C7–H17 1.115 1.081 -1.193
C8–H18 0.980 1.079 4.761
C11–H19 0.995 1.080 3.971
C12–H20 0.998 1.081 3.523
C13–H21 1.218 1.089 -2.942
C13–H22 1.078 1.089 0.332

CC(C)[SiH2]OCCO:

Energy above the relaxed shape: 0.254 eV

atom x y z Fx Fy Fz
C1 0.065 -1.094 -2.000 1.220 -0.107 -0.841
C2 -0.397 -1.636 -0.677 -0.868 -0.012 0.727
C3 -0.069 -3.127 -0.479 0.035 -0.036 -0.879
Si4 0.267 -0.643 0.767 -0.088 -0.263 -0.302
O5 -0.158 0.925 0.573 -0.392 -0.306 -0.478
C6 0.177 1.905 1.518 0.882 1.472 -2.123
C7 -0.392 3.231 1.020 1.426 0.145 0.112
O8 0.110 3.599 -0.275 -0.762 -2.521 -0.476
H9 1.166 -1.147 -2.089 -0.295 0.062 0.126
H10 -0.203 -0.056 -2.160 -0.154 0.152 0.091
H11 -0.298 -1.665 -2.860 -0.232 -0.048 0.183
H12 -1.496 -1.502 -0.657 0.302 -0.186 0.175
H13 -0.459 -3.536 0.450 -0.072 0.045 0.003
H14 1.015 -3.276 -0.490 -0.050 -0.013 0.062
H15 -0.470 -3.719 -1.331 0.145 0.289 0.561
H16 -0.279 -1.130 2.049 0.002 -0.081 0.086
H17 1.738 -0.728 0.800 0.179 -0.077 0.066
H18 1.257 1.996 1.569 0.303 -0.022 0.178
H19 -0.214 1.685 2.451 -0.818 -0.501 2.002
H20 -0.098 4.029 1.698 0.094 0.020 0.040
H21 -1.448 3.159 1.061 -1.215 -0.001 -0.368
H22 -0.021 2.748 -0.817 0.360 1.985 1.057

Bond to hydrogen, length, relaxed length, force on H away from its neighbour:
C1–H9 1.106 1.091 -0.307
C1–H10 1.084 1.090 0.170
C1–H11 1.094 1.092 -0.042
C2–H12 1.107 1.095 -0.319
C3–H13 1.087 1.091 0.011
C3–H14 1.094 1.092 -0.048
C3–H15 1.112 1.090 -0.636
Si4–H16 1.476 1.483 0.101
Si4–H17 1.474 1.483 0.185
C6–H18 1.085 1.094 0.308
C6–H19 1.035 1.093 2.220
C7–H20 1.088 1.089 0.065
C7–H21 1.059 1.093 1.197
O8–H22 1.017 0.962 -2.270

O=C([SiH3])/C=C\CO:

Energy above the relaxed shape: 0.145 eV

atom x y z Fx Fy Fz
O1 1.110 0.984 -0.124 0.241 -0.037 0.024
C2 -0.111 0.917 -0.059 -0.456 -1.073 -0.362
Si3 -1.048 2.488 0.395 -0.784 0.901 -0.771
C4 -0.870 -0.359 -0.312 1.743 0.289 0.426
C5 -0.313 -1.580 -0.199 0.361 0.416 0.052
C6 1.146 -1.875 0.129 -1.273 -1.620 0.675
O7 2.005 -1.574 -0.892 0.928 1.240 -1.045
H8 -0.755 2.787 1.778 0.099 0.096 0.521
H9 -0.543 3.601 -0.490 -0.223 -0.489 0.362
H10 -2.543 2.316 0.212 0.685 0.042 0.070
H11 -1.896 -0.260 -0.526 -1.106 0.101 -0.224
H12 -0.943 -2.431 -0.361 -0.299 -0.317 -0.068
H13 1.229 -2.984 0.277 -0.045 0.973 0.100
H14 1.407 -1.375 1.056 0.121 0.110 0.303
H15 2.040 -0.597 -0.921 0.008 -0.634 -0.063

Bond to hydrogen, length, relaxed length, force on H away from its neighbour:
Si3–H8 1.445 1.472 0.539
Si3–H9 1.509 1.470 -0.648
Si3–H10 1.516 1.476 -0.689
C4–H11 1.053 1.084 1.133
C5–H12 1.071 1.084 0.438
C6–H13 1.122 1.087 -0.952
C6–H14 1.085 1.095 0.339
O7–H15 0.978 0.965 -0.631

CC(=O)OC[C@@H](Br)Cc1ccccc1:

Energy above the relaxed shape: 4.108 eV

atom x y z Fx Fy Fz
C1 -1.612 -1.127 -1.754 1.184 -0.875 -0.047
C2 -0.231 -1.693 -1.323 -5.318 -3.663 3.169
O3 -0.107 -2.763 -0.631 0.286 3.744 -2.811
O4 0.675 -0.836 -1.612 0.327 -0.372 -1.059
C5 1.875 -1.279 -1.161 3.825 10.622 3.331
C6 2.065 -0.960 0.468 0.337 3.002 -3.145
Br7 3.857 -1.449 0.763 0.998 -0.276 0.459
C8 1.828 0.599 0.958 0.003 -2.718 -3.468
C9 0.415 0.927 0.860 -4.264 -0.379 1.151
C10 -0.587 0.234 1.686 8.857 0.160 -1.354
C11 -1.776 0.631 1.718 -10.959 -1.815 1.895
C12 -2.464 1.557 0.901 4.104 0.414 -0.498
C13 -1.566 2.205 0.085 -0.020 -0.707 0.433
C14 -0.231 1.858 0.049 3.605 0.709 -1.371
H15 -1.905 -0.183 -1.332 -0.008 0.023 1.165
H16 -2.402 -1.834 -1.885 -0.394 -0.628 0.956
H17 -1.487 -0.817 -2.735 0.655 0.625 -2.307
H18 2.657 -0.402 -1.649 -1.795 -2.760 1.174
H19 2.250 -2.157 -1.277 1.286 -5.763 -1.481
H20 1.452 -1.582 0.990 -1.562 -1.786 1.540
H21 2.322 1.205 0.213 0.840 0.322 0.305
H22 2.203 0.622 1.931 0.705 0.462 1.405
H23 -0.239 -0.519 2.339 0.179 -0.802 0.532
H24 -2.446 -0.149 2.313 0.967 2.076 -0.793
H25 -3.414 1.929 0.784 -2.408 -0.164 0.817
H26 -1.838 2.998 -0.534 -0.703 1.055 -1.030
H27 0.410 2.399 -0.716 -0.728 -0.503 1.035

Bond to hydrogen, length, relaxed length, force on H away from its neighbour:
C1–H15 1.075 1.089 0.480
C1–H16 1.068 1.083 0.590
C1–H17 1.036 1.087 2.450
C5–H18 1.272 1.087 -3.456
C5–H19 0.962 1.087 5.941
C6–H20 1.017 1.085 2.823
C8–H21 1.080 1.091 0.355
C8–H22 1.043 1.090 1.574
C10–H23 1.056 1.083 0.960
C11–H24 1.188 1.080 -2.306
C12–H25 1.027 1.081 2.075
C13–H26 1.042 1.081 1.598
C14–H27 1.135 1.082 -1.348

C=C[C@@H](S/C=C\[S@](C)=O)C1CC1:

Energy above the relaxed shape: 0.261 eV

atom x y z Fx Fy Fz
C1 -2.088 -0.546 -2.200 0.004 -0.028 0.013
C2 -0.990 -1.030 -1.621 -0.017 0.020 -0.009
C3 0.194 -0.194 -1.267 -0.042 -0.055 -0.224
S4 0.450 -0.138 0.548 0.048 -0.019 0.010
C5 -1.061 0.563 1.060 -0.027 0.026 -0.009
C6 -1.276 1.099 2.267 0.019 -0.023 -0.040
S7 0.000 1.292 3.476 0.002 0.013 0.027
C8 -0.460 -0.140 4.466 -0.042 0.035 0.015
O9 -0.350 2.487 4.278 0.005 -0.016 -0.013
C10 1.471 -0.737 -1.853 0.577 -0.100 -0.760
C11 2.629 0.196 -2.057 -0.165 -0.746 -0.669
C12 1.891 -0.371 -3.292 -2.886 4.402 3.643
H13 -2.920 -1.187 -2.455 0.006 0.007 0.006
H14 -2.176 0.505 -2.443 -0.001 0.013 -0.007
H15 -0.915 -2.084 -1.380 0.001 0.000 0.002
H16 0.046 0.832 -1.609 -0.006 0.026 -0.010
H17 -1.873 0.494 0.344 0.007 -0.003 0.007
H18 -2.238 1.499 2.561 -0.014 0.004 0.005
H19 -0.348 -1.039 3.863 0.005 -0.020 -0.014
H20 0.214 -0.165 5.319 0.012 0.000 0.008
H21 -1.489 -0.013 4.801 0.030 -0.010 -0.011
H22 1.703 -1.755 -1.570 0.019 0.000 0.150
H23 3.624 -0.186 -1.895 0.023 0.000 0.154
H24 2.483 1.226 -1.766 -0.036 0.025 -0.214
H25 2.322 -1.045 -3.881 1.677 -2.595 -2.173
H26 1.194 0.377 -3.746 0.803 -0.956 0.114

Bond to hydrogen, length, relaxed length, force on H away from its neighbour:
C1–H13 1.081 1.081 -0.010
C1–H14 1.082 1.082 0.014
C2–H15 1.084 1.084 0.001
C3–H16 1.092 1.092 0.028
C5–H17 1.085 1.085 -0.010
C6–H18 1.083 1.083 0.015
C8–H19 1.088 1.088 0.025
C8–H20 1.087 1.087 0.014
C8–H21 1.090 1.090 -0.033
C10–H22 1.082 1.082 0.043
C11–H23 1.078 1.078 0.044
C11–H24 1.080 1.080 -0.029
C12–H25 0.993 1.079 3.776
C12–H26 1.119 1.080 -1.186

ClC/N=C\C=C\c1ccncc1:

Energy above the relaxed shape: 1.331 eV

atom x y z Fx Fy Fz
Cl1 2.807 -2.236 1.743 0.009 -0.005 -0.002
C2 3.112 -0.555 2.307 -0.016 0.013 -0.011
N3 3.468 0.337 1.232 0.022 -0.023 0.021
C4 2.567 0.657 0.383 -0.027 -0.010 -0.027
C5 1.183 0.206 0.314 0.024 0.038 -0.019
C6 0.372 0.658 -0.658 -0.040 -0.037 0.025
C7 -1.031 0.286 -0.840 0.283 -1.154 1.065
C8 -1.830 1.012 -1.721 -1.990 -0.274 -0.438
C9 -3.166 0.664 -1.877 -1.124 -2.129 1.412
N10 -3.864 -0.550 -1.101 0.336 6.974 -5.650
C11 -2.973 -1.050 -0.396 0.608 -3.774 3.289
C12 -1.632 -0.782 -0.170 1.473 1.173 -0.476
H13 3.941 -0.631 2.997 0.014 -0.002 0.010
H14 2.214 -0.238 2.837 -0.006 0.005 0.002
H15 2.871 1.355 -0.394 0.004 0.010 0.001
H16 0.822 -0.498 1.050 -0.004 -0.004 0.010
H17 0.770 1.371 -1.372 0.015 0.015 -0.014
H18 -1.421 1.846 -2.275 -0.075 0.021 -0.046
H19 -3.800 1.224 -2.551 -0.151 -0.243 0.145
H20 -3.454 -1.875 0.115 0.745 -0.596 0.740
H21 -1.069 -1.409 0.506 -0.098 0.002 -0.038

Bond to hydrogen, length, relaxed length, force on H away from its neighbour:
C2–H13 1.081 1.081 0.017
C2–H14 1.090 1.090 0.007
C4–H15 1.088 1.088 0.007
C5–H16 1.081 1.081 0.011
C6–H17 1.085 1.085 0.025
C8–H18 1.082 1.082 0.011
C9–H19 1.082 1.082 -0.128
C11–H20 1.083 1.083 0.472
C12–H21 1.080 1.080 -0.076